Computed bond dissociation enthalpies (isolated molecules, 298.15 K, from a machine-learned potential, ±0.5 kcal/mol):

NNc1cnnnc1S

bond: radicals formed; bond dissociation enthalpy (kcal/mol)
C-H: NNc1[c]nnnc1S + [H]; 106.9
C-N: [NH]N + Sc1[c]cnnn1; 85.7
C-S: NNc1[c]nnnc1 + [SH]; 84.0
S-H: NNc1cnnnc1[S] + [H]; 82.4
N-H: [NH]Nc1cnnnc1S + [H]; 82.3
N-H: N[N]c1cnnnc1S + [H]; 77.3
N-N: [NH2] + [NH]c1cnnnc1S; 57.2

CSc1cncc(S)c1

C-H: CSc1[c]c(S)cnc1 + [H]; 112.3
C-H: CSc1cn[c]c(S)c1 + [H]; 107.6
C-H: CSc1[c]ncc(S)c1 + [H]; 107.0
C-H: [CH2]Sc1cncc(S)c1 + [H]; 94.2
C-S: CSc1c[c]cnc1 + [SH]; 87.8
C-S: C[S] + Sc1c[c]cnc1; 86.5
S-H: CSc1cncc([S])c1 + [H]; 80.4
C-S: [CH3] + [S]c1cncc(S)c1; 68.1